Calculated bond dissociation enthalpy by substituent (gas phase, 298.15 K, from a machine-learned potential, ±2 kJ/mol)

| substituent | molecule | product | bond dissociation enthalpy (kJ/mol) |
| --- | --- | --- | --- |
| 2-hydroxyethyl | COCNC(=O)NCCO | COC[NH] + O=[C]NCCO | 398 |
| benzyl | COCNC(=O)NCc1ccccc1 | COC[NH] + O=[C]NCc1ccccc1 | 399 |
| ethyl | CCNC(=O)NCOC | CCN[C]=O + COC[NH] | 400 |
| H | COCNC(N)=O | COC[NH] + N[C]=O | 401 |
| 4-chlorophenyl | COCNC(=O)Nc1ccc(Cl)cc1 | COC[NH] + O=[C]Nc1ccc(Cl)cc1 | 402 |
| carboxymethyl | COCNC(=O)NCC(=O)O | COC[NH] + O=[C]NCC(=O)O | 405 |
| silyl | COCNC(=O)N[SiH3] | COC[NH] + O=[C]N[SiH3] | 406 |
| hydroxymethyl | COCNC(=O)NCO | COC[NH] + O=[C]NCO | 408 |

| substituent | molecule | product | bond dissociation enthalpy (kJ/mol) |
| --- | --- | --- | --- |
| hydroxymethyl | O=C(O)CCCCCO | O=C(O)C[CH]CCCO + [H] | 406 |
| amino | NCCCCC(=O)O | NCC[CH]CC(=O)O + [H] | 409 |
| carbamoyl | NC(=O)CCCCC(=O)O | NC(=O)CC[CH]CC(=O)O + [H] | 410 |
| formyl | O=CCCCCC(=O)O | O=CCC[CH]CC(=O)O + [H] | 412 |
| diazomethyl | [N-]=[N+]=CCCCCC(=O)O | [N-]=[N+]=CCC[CH]CC(=O)O + [H] | 413 |
| methyl | CCCCCC(=O)O | CCC[CH]CC(=O)O + [H] | 415 |
| carboxy | O=C(O)CCCCC(=O)O | O=C(O)C[CH]CCC(=O)O + [H] | 416 |
| methylsulfonyl | CS(=O)(=O)CCCCC(=O)O | CS(=O)(=O)CC[CH]CC(=O)O + [H] | 416 |
| benzyl | O=C(O)CCCCCc1ccccc1 | O=C(O)C[CH]CCCc1ccccc1 + [H] | 416 |
| cyano | N#CCCCCC(=O)O | N#CCC[CH]CC(=O)O + [H] | 416 |
| acetoxy | CC(=O)OCCCCC(=O)O | CC(=O)OCC[CH]CC(=O)O + [H] | 416 |
| ethyl | CCCCCCC(=O)O | CCCC[CH]CC(=O)O + [H] | 417 |
| phenyl | O=C(O)CCCCc1ccccc1 | O=C(O)C[CH]CCc1ccccc1 + [H] | 417 |
| acetamido | CC(=O)NCCCCC(=O)O | CC(=O)NCC[CH]CC(=O)O + [H] | 417 |
| methoxycarbonyl | COC(=O)CCCCC(=O)O | COC(=O)CC[CH]CC(=O)O + [H] | 417 |
| vinyl | C=CCCCCC(=O)O | C=CCC[CH]CC(=O)O + [H] | 417 |
| cyclopropyl | O=C(O)CCCCC1CC1 | O=C(O)C[CH]CCC1CC1 + [H] | 418 |
| tert-butyl | CC(C)(C)CCCCC(=O)O | CC(C)(C)CC[CH]CC(=O)O + [H] | 418 |
| nitro | O=C(O)CCCC[N+](=O)[O-] | O=C(O)C[CH]CC[N+](=O)[O-] + [H] | 419 |
| fluoro | O=C(O)CCCCF | O=C(O)C[CH]CCF + [H] | 419 |

| substituent | molecule | product | bond dissociation enthalpy (kJ/mol) |
| --- | --- | --- | --- |
| benzyl | Fc1cnccc1Cc1ccccc1 | Fc1[c]nccc1Cc1ccccc1 + [H] | 451 |
| mercapto | Fc1cnccc1S | Fc1[c]nccc1S + [H] | 452 |
| hydroxy | Oc1ccncc1F | Oc1ccn[c]c1F + [H] | 452 |
| amino | Nc1ccncc1F | Nc1ccn[c]c1F + [H] | 452 |
| cyclopropyl | Fc1cnccc1C1CC1 | Fc1[c]nccc1C1CC1 + [H] | 452 |
| ethyl | CCc1ccncc1F | CCc1ccn[c]c1F + [H] | 452 |
| acetamido | CC(=O)Nc1ccncc1F | CC(=O)Nc1ccn[c]c1F + [H] | 452 |
| bromo | Fc1cnccc1Br | Fc1[c]nccc1Br + [H] | 453 |
| hydroxymethyl | OCc1ccncc1F | OCc1ccn[c]c1F + [H] | 453 |
| vinyl | C=Cc1ccncc1F | C=Cc1ccn[c]c1F + [H] | 453 |
| dimethylamino | CN(C)c1ccncc1F | CN(C)c1ccn[c]c1F + [H] | 453 |
| chloro | Fc1cnccc1Cl | Fc1[c]nccc1Cl + [H] | 453 |
| methoxycarbonyl | COC(=O)c1ccncc1F | COC(=O)c1ccn[c]c1F + [H] | 453 |
| fluoro | Fc1ccncc1F | Fc1[c]nccc1F + [H] | 453 |
| ethynyl | C#Cc1ccncc1F | C#Cc1ccn[c]c1F + [H] | 453 |
| acetoxy | CC(=O)Oc1ccncc1F | CC(=O)Oc1ccn[c]c1F + [H] | 454 |
| carboxy | O=C(O)c1ccncc1F | O=C(O)c1ccn[c]c1F + [H] | 454 |
| nitro | O=[N+]([O-])c1ccncc1F | O=[N+]([O-])c1ccn[c]c1F + [H] | 455 |
| cyano | N#Cc1ccncc1F | N#Cc1ccn[c]c1F + [H] | 455 |
| trifluoromethyl | Fc1cnccc1C(F)(F)F | Fc1[c]nccc1C(F)(F)F + [H] | 455 |